Reaction energies, calculated (isolated molecules, 298.15 K, from a machine-learned potential, ±0.5 kcal/mol)

reaction: reaction enthalpy (kcal/mol)
NCC(N)CO + C = CCO + NCCN: 8.3
NCC(N)CO + C = CCN + NCCO: 7.0
NCC(N)C[N+](=O)[O-] + ClCl = NCC(N)C(Cl)[N+](=O)[O-] + Cl: -24.8
NCC(N)C[N+](=O)[O-] + C = CC(N)CN + C[N+](=O)[O-]: 5.3
NCC(N)O = NC=CN + O: 10.9
NCC(N)O + ClCl = NC(O)C(N)Cl + Cl: -35.2
NCC(N)[N+](=O)[O-] + 3 [H][H] = NCC(N)N + 2 O: -101.3
NCC(N)[N+](=O)[O-] + C = CCN + NC[N+](=O)[O-]: 9.8
NCCBr + ClCl = NC(Cl)CBr + Cl: -33.8
NCCBr + Cl = NCCCl + Br: 2.2
NCCC(F)(F)F + C = CC(F)(F)F + CCN: 1.6
NCCC(F)(F)F + ClCl = NC(Cl)CC(F)(F)F + Cl: -33.2